Reaction enthalpies from bond strengths, calculated (gas phase, 298.15 K, bond dissociation enthalpies in kcal/mol, ±0.6 kcal/mol)

NC(O)(CC(=O)O)Cc1ccco1 + S (hydrogen sulfide) -> Sc1ccco1 (2-mercaptofuran) + CC(N)(O)CC(=O)O
Broken: C-C in NC(O)(CC(=O)O)Cc1ccco1 114.0, S-H in S (hydrogen sulfide) 90.9
Formed: C-S in Sc1ccco1 (2-mercaptofuran) 94.8, C-H in CC(N)(O)CC(=O)O 103.8
ΔH = 204.9 - 198.6 = 6.3 kcal/mol